# Isomers, computed (isolated molecules, 298.15 K)

## C16H16O2 (±0.8 kcal/mol)

isomer: enthalpy above the lowest of these (kcal/mol)
COc1ccc(/C=C/[C@H]2C[C@H]2c2ccco2)cc1: 74.3
C=C[C@H](OC/C=C/c1ccccc1)c1ccco1: 73.8
C=C(CO/C=C\c1ccco1)Cc1ccccc1: 66.3
C=C(CO/C=C\c1ccc(C)cc1)c1ccco1: 64.2
Cc1ccc(/C=C/[C@H](O)Oc2ccccc2)cc1: 34.5
CC(=O)COc1cccc(Cc2ccccc2)c1: 28.0
CC(=O)O[C@H](Cc1ccccc1)c1ccccc1: 8.4
O=C(O)CCc1cccc(Cc2ccccc2)c1: 0.0

## C8H16NOP (±0.2 kcal/mol)

C=C[C@H](OC/C=C/N)P(C)C: 0.2
C=C[C@H](OC/C=C\N)P(C)C: 0.0